Bond dissociation enthalpy by substituent, calculated (gas phase, 298.15 K, ±0.02 eV)

substituent: molecule, product, bond dissociation enthalpy (eV)
methyl: CCNC(=O)OCCN, CC[N]C(=O)OCCN + [H], 4.676
mercapto: NCCOC(=O)NCS, NCCOC(=O)[N]CS + [H], 4.670
ethynyl: C#CCNC(=O)OCCN, C#CC[N]C(=O)OCCN + [H], 4.688
vinyl: C=CCNC(=O)OCCN, C=CC[N]C(=O)OCCN + [H], 4.674
formyl: NCCOC(=O)NCC=O, NCCOC(=O)[N]CC=O + [H], 4.776

isopropyl: CC(C)C(Cl)CO, CC(C)[CH]Cl + [CH2]O, 3.723
acetamido: CC(=O)NC(Cl)CO, CC(=O)N[CH]Cl + [CH2]O, 3.723
formyl: O=CC(Cl)CO, O=C[CH]Cl + [CH2]O, 3.374
trifluoromethoxy: OCC(Cl)OC(F)(F)F, [CH2]O + FC(F)(F)O[CH]Cl, 3.868
allyl: C=CCC(Cl)CO, C=CC[CH]Cl + [CH2]O, 3.762